Vibrations, calculated (gas phase, harmonic)

CC(C)/C=C/C=C\C=C/CN, C10H17N:

Harmonic vibrations (cm^-1): 24, 39, 43, 75, 109, 164, 188, 204, 229, 251, 265, 275, 331, 354, 421, 454, 467, 539, 562, 688, 754, 811, 858, 864, 868, 909, 932, 962, 965, 975, 977, 997, 1011, 1059, 1092, 1127, 1134, 1171, 1202, 1213, 1256, 1274, 1294, 1332, 1345, 1352, 1368, 1390, 1400, 1410, 1419, 1479, 1494, 1496, 1501, 1508, 1516, 1618, 1664, 1682, 1694, 3028, 3029, 3034, 3054, 3100, 3105, 3111, 3113, 3117, 3119, 3139, 3150, 3160, 3178, 3188, 3495, 3579
Zero-point energy: 156.9 kcal/mol
Entropy at 298.15 K (vibrations below 60 cm^-1 counted as 60): 483.1 J/(mol K)
Rotational constants (GHz): 3.715, 0.278, 0.276

CC(C)/C=C/C=C\C=C\CN, C10H17N:

Harmonic vibrations (cm^-1): 28, 44, 69, 85, 126, 159, 178, 197, 228, 233, 268, 281, 329, 371, 401, 443, 471, 494, 533, 665, 770, 833, 863, 865, 872, 931, 933, 959, 969, 974, 993, 1014, 1020, 1062, 1133, 1136, 1150, 1169, 1199, 1207, 1249, 1270, 1287, 1314, 1330, 1345, 1348, 1368, 1400, 1417, 1418, 1457, 1494, 1496, 1508, 1511, 1516, 1630, 1656, 1695, 1699, 2990, 3028, 3029, 3034, 3054, 3100, 3105, 3114, 3117, 3119, 3145, 3150, 3155, 3163, 3171, 3503, 3592
Zero-point energy: 156.7 kcal/mol
Entropy at 298.15 K (vibrations below 60 cm^-1 counted as 60): 483.0 J/(mol K)
Rotational constants (GHz): 2.567, 0.289, 0.278